Electron affinities of radicals (computed, isolated molecules, 298.15 K, from a machine-learned potential, ±0.02 eV)

radical               anion                  electron affinity (eV)
CN1CCOC(C([NH])=O)C1  CN1CCOC(C([NH-])=O)C1  2.950